Tautomeric equilibria, calculated (gas phase, 298.15 K, ±0.4 to 0.9 kcal/mol):

| tautomer A | tautomer B | ΔH (A to B) (kcal/mol) | ΔG (A to B) (kcal/mol) | B at equilibrium (%) |
| --- | --- | --- | --- | --- |
| CC(=O)C(c1nnno1)C1CC([Si](C)(C)CS)CCO1 | C=C(O)C(=C1NN=NO1)C1CC([Si](C)(C)CS)CCO1 | 28.0 | 28.8 | <1 |
| CC(=O)C(c1nnno1)C1CC([Si](C)(C)CS)CCO1 | C=C(O)C(c1nnno1)C1CC([Si](C)(C)CS)CCO1 | 10.1 | 11.5 | <1 |
| CC(=O)C(c1nnno1)C1CC([Si](C)(C)CS)CCO1 | CC(=O)C(=C1NN=NO1)C1CC([Si](C)(C)CS)CCO1 | 9.9 | 10.9 | <1 |
| CC(=O)C(c1nnno1)C1CC([Si](C)(C)CS)CCO1 | C=C(O)C(=C1N=NNO1)C1CC([Si](C)(C)CS)CCO1 | 42.7 | 44.1 | <1 |
| COCC1CCC1=O | COCC1=C(O)CC1 | 12.3 | 12.5 | <1 |
| COCC1CCC1=O | COCC1CC=C1O | 13.3 | 13.8 | <1 |